## Reaction energies, calculated (isolated molecules, 298.15 K, from a machine-learned potential, ±0.03 eV)

| reaction | type | ΔH (eV) |
| --- | --- | --- |
| C#Cc1cscc1O + ClCl = C#Cc1csc(Cl)c1O + Cl | chlorination of the aromatic ring | -1.044 |
| C#Cc1cscc1O + O[N+](=O)[O-] = C#Cc1c(O)csc1[N+](=O)[O-] + O | nitration of the aromatic ring with nitric acid | -1.037 |
| C#Cc1cscc1O + O[N+](=O)[O-] = C#Cc1csc([N+](=O)[O-])c1O + O | nitration of the aromatic ring with nitric acid | -1.294 |
| C#Cc1cscc1O + C = C#C + Cc1cscc1O | exchange of groups with methane | 0.387 |
| C#Cc1cscc1O + ClCl = C#Cc1c(O)csc1Cl + Cl | chlorination of the aromatic ring | -1.082 |
| C#Cc1cscc1O + [H][H] = C=Cc1cscc1O | hydrogenation of the C#C bond to C=C | -1.704 |
| C#Cc1cscc1OC + ClCl = C#Cc1csc(Cl)c1OC + Cl | chlorination of the aromatic ring | -0.966 |
| C#Cc1cscc1OC + ClCl = C#Cc1cscc1OCCl + Cl | chlorination of a saturated carbon | -1.161 |
| C#Cc1cscc1OC + C = C#C + COc1cscc1C | exchange of groups with methane | 0.286 |
| C#Cc1cscc1OC + O[N+](=O)[O-] = C#Cc1csc([N+](=O)[O-])c1OC + O | nitration of the aromatic ring with nitric acid | -0.926 |
| C#Cc1cscc1OC + ClCl = C#Cc1c(OC)csc1Cl + Cl | chlorination of the aromatic ring | -1.092 |
| C#Cc1cscc1OC + O[N+](=O)[O-] = C#Cc1c(OC)csc1[N+](=O)[O-] + O | nitration of the aromatic ring with nitric acid | -1.022 |
| C#Cc1cscc1OC + [H][H] = C=Cc1cscc1OC | hydrogenation of the C#C bond to C=C | -1.806 |
| C#Cc1cscc1SC + [H][H] = C=Cc1cscc1SC | hydrogenation of the C#C bond to C=C | -1.785 |
| C#Cc1cscc1SC + ClCl = C#Cc1csc(Cl)c1SC + Cl | chlorination of the aromatic ring | -1.050 |
| C#Cc1cscc1SC + ClCl = C#Cc1cscc1SCCl + Cl | chlorination of a saturated carbon | -1.188 |
| C#Cc1cscc1SC + C = C#C + CSc1cscc1C | exchange of groups with methane | 0.323 |
| C#Cc1cscc1SC + O[N+](=O)[O-] = C#Cc1c(SC)csc1[N+](=O)[O-] + O | nitration of the aromatic ring with nitric acid | -1.007 |
| C#Cc1cscc1SC + OO = C#Cc1cscc1S(C)=O + O | oxidation of the sulfur atom with hydrogen peroxide | -2.200 |
| C#Cc1cscc1SC + O[N+](=O)[O-] = C#Cc1csc([N+](=O)[O-])c1SC + O | nitration of the aromatic ring with nitric acid | -0.965 |
| C#Cc1cscc1SC + ClCl = C#Cc1c(SC)csc1Cl + Cl | chlorination of the aromatic ring | -1.090 |